## Effects of one substituent, calculated (isolated molecules, 298.15 K, machine-learned potential, ±0.5 kcal/mol)

### Bond dissociation enthalpy

| substituent | molecule | product | bond dissociation enthalpy (kcal/mol) |
| --- | --- | --- | --- |
| H | COC(Cc1ccc(C#N)cc1)OC | COC([CH]c1ccc(C#N)cc1)OC + [H] | 90.7 |
| acetyl | COC(Cc1ccc(C#N)cc1)(OC)C(C)=O | COC([CH]c1ccc(C#N)cc1)(OC)C(C)=O + [H] | 89.1 |
| chloro | COC(Cl)(Cc1ccc(C#N)cc1)OC | COC(Cl)([CH]c1ccc(C#N)cc1)OC + [H] | 90.0 |
| cyanomethyl | COC(CC#N)(Cc1ccc(C#N)cc1)OC | COC([CH]c1ccc(C#N)cc1)(CC#N)OC + [H] | 89.7 |
| 2-hydroxyethyl | COC(CCO)(Cc1ccc(C#N)cc1)OC | COC([CH]c1ccc(C#N)cc1)(CCO)OC + [H] | 90.7 |
| methylsulfonyl | COC(Cc1ccc(C#N)cc1)(OC)S(C)(=O)=O | COC([CH]c1ccc(C#N)cc1)(OC)S(C)(=O)=O + [H] | 89.3 |

| substituent | molecule | product | bond dissociation enthalpy (kcal/mol) |
| --- | --- | --- | --- |
| allyl | C=CCCC(O)C#N | C=CCC[CH]O + [C]#N | 114.2 |
| ethyl | CCCC(O)C#N | CCC[CH]O + [C]#N | 114.1 |
| cyclopropyl | N#CC(O)CC1CC1 | [C]#N + O[CH]CC1CC1 | 113.8 |
| 4-aminophenyl | N#CC(O)Cc1ccc(N)cc1 | [C]#N + Nc1ccc(C[CH]O)cc1 | 114.5 |
| methylthio | CSCC(O)C#N | CSC[CH]O + [C]#N | 111.5 |
| propargyl | C#CCCC(O)C#N | C#CCC[CH]O + [C]#N | 113.0 |
| methyl | CCC(O)C#N | CC[CH]O + [C]#N | 114.2 |
| dihydroxyboryl | N#CC(O)CB(O)O | [C]#N + O[CH]CB(O)O | 112.5 |

### Proton affinity

| substituent | molecule | product | proton affinity (kcal/mol) |
| --- | --- | --- | --- |
| cyanomethyl | N#CCC(O)CC#N | N#CCC([OH2+])CC#N | 172.3 |
| propargyl | C#CCC(O)CC#N | C#CCC([OH2+])CC#N | 183.7 |
| benzyl | N#CCC(O)Cc1ccccc1 | N#CCC([OH2+])Cc1ccccc1 | 189.6 |
| allyl | C=CCC(O)CC#N | C=CCC([OH2+])CC#N | 185.9 |
| H | N#CCCO | N#CCC[OH2+] | 176.4 |
| mercapto | N#CCC(O)S | N#CCC([OH2+])S | 176.6 |